## Geometry, computed (gas phase, Å, at the energy minimum)

29
C8H11F6N3O
C 0.838 -0.021 0.085
C -1.146 -1.875 -1.079
C 2.358 1.855 -0.241
C -0.602 -0.059 0.610
O -1.119 0.012 -2.257
N -1.396 -1.203 0.122
F -2.592 -1.241 2.028
H -1.113 -2.955 -1.045
H 2.736 -1.032 0.381
F 2.464 3.176 -0.101
N -0.994 -1.384 -2.246
H -1.992 1.277 -0.395
C -1.960 -1.999 1.134
H 1.311 -1.987 0.780
F -2.830 -2.866 0.624
F 2.493 1.600 -1.565
C -0.023 2.166 -0.152
H 1.839 -0.694 1.866
H -1.612 1.739 1.266
C 1.744 -0.987 0.822
H 0.846 -0.241 -0.985
C -1.202 1.332 0.345
H -0.526 -0.201 1.687
F 3.413 1.293 0.349
H -0.038 2.235 -1.243
H 0.004 3.166 0.267
N 1.154 1.402 0.307
H -0.999 0.216 -3.188
F -1.056 -2.723 1.825
SMILES: C[C@H]1[C@H](N(/C=N\O)C(F)(F)F)CCN1C(F)(F)F

29
C8H11F6N3O
F -1.849 -1.738 1.465
C -1.477 0.943 0.207
H 1.854 -2.212 -3.606
H -0.418 0.322 -1.554
C -1.947 -1.932 0.144
N 0.750 1.773 0.173
H 1.986 -0.088 1.941
H -0.519 -3.231 -1.593
N 0.698 -1.692 -2.238
C 1.026 -0.358 1.506
O 1.176 -2.684 -3.119
F 1.655 3.801 0.450
F -3.105 -1.361 -0.227
H 1.662 0.025 -0.513
H -2.353 1.161 -0.396
F -2.073 -3.240 -0.055
N -0.840 -1.418 -0.545
H -0.736 2.529 1.503
F 1.762 2.477 2.131
F 2.958 2.067 0.392
C -0.629 2.196 0.470
H -0.899 3.021 -0.185
C 1.760 2.508 0.772
H 1.000 -1.440 1.389
H -1.812 0.521 1.149
C -0.216 -2.198 -1.506
C 0.849 0.310 0.151
C -0.503 0.006 -0.514
H 0.243 -0.070 2.207
SMILES: C[C@H]1[C@@H](N(/C=N/O)C(F)(F)F)CCN1C(F)(F)F

36
C9H17F3N2O3S2
H -0.541 3.880 0.085
O 0.550 2.475 -2.620
C 2.314 1.004 0.815
H 0.625 0.835 2.194
H 0.893 -0.740 -2.808
O -1.284 -0.732 1.557
H 2.179 0.503 2.910
C -0.549 -0.400 -1.222
H 2.205 1.169 -1.335
O -1.678 2.335 -1.517
F -2.835 -2.208 2.158
H -0.534 -2.655 1.443
S -0.250 2.298 -1.448
H 0.830 4.127 -0.843
N -1.414 -2.611 -0.883
H -0.215 0.960 0.387
F -1.428 -1.544 3.631
C 1.723 0.612 -0.532
H -1.613 -0.165 -1.158
C 0.202 0.785 -0.604
H -0.506 0.199 -3.312
H -0.667 -1.540 -3.039
F -2.902 -0.173 2.865
H 2.281 2.088 0.941
S 1.336 -1.416 1.909
C 1.593 0.374 2.001
C -0.186 -0.631 -2.688
C -2.090 -1.163 2.542
H 3.363 0.704 0.835
C -0.279 -1.652 1.096
H 1.952 -0.439 -0.713
H -2.309 -2.284 -0.542
C -0.344 -1.719 -0.447
H -1.278 -3.550 -0.535
N 0.252 3.447 -0.369
H 0.600 -2.173 -0.756
SMILES: C[C@H]1[C@H](N)[C@H](OC(F)(F)F)SCCC[C@H]1S(N)(=O)=O

36
C9H17F3N2O3S2
H -2.953 1.129 -1.678
F -0.055 1.450 -4.311
H -1.329 1.254 1.779
F 1.132 3.030 -3.453
H -2.208 -0.158 2.318
H 1.134 -1.546 -0.623
H -1.548 -2.637 3.579
H 2.860 0.734 -1.162
C 0.948 1.719 -3.477
C 1.753 0.673 1.505
H -3.159 -0.587 0.175
H 1.285 1.124 2.379
H -1.036 -3.556 2.272
S 0.060 -1.628 2.440
C -1.678 0.268 1.467
C 1.256 -0.470 -0.756
H 0.882 -0.653 -2.844
S -1.305 -0.469 -2.059
H -3.444 1.090 0.588
C -0.470 -0.588 1.094
O 0.157 -0.872 3.650
H 0.227 1.174 0.154
H 2.358 -0.164 1.848
C 0.689 0.246 0.495
N 2.657 -0.253 -1.079
H 3.246 -0.625 -0.347
H -1.447 1.677 -0.986
O 1.163 -2.405 1.958
F 2.041 1.152 -3.989
C 0.469 -0.087 -2.009
H -0.785 -1.332 0.360
N -1.239 -2.629 2.618
O 0.707 1.321 -2.215
H 2.411 1.415 1.057
C -2.116 0.821 -1.052
C -2.665 0.379 0.306
SMILES: C[C@H]1[C@H](N)[C@H](OC(F)(F)F)SCCC[C@@H]1S(N)(=O)=O

39
C10H18BClN4O5
O -1.777 -0.535 -1.700
O 1.408 -2.133 2.649
H 1.919 -0.614 -0.283
H 1.507 -3.315 -0.288
N -0.417 -0.454 -1.362
H -2.053 -0.897 2.539
Cl 2.076 0.884 1.467
C -0.355 -2.043 1.037
N 1.791 -3.151 0.663
H 2.893 1.528 -1.124
H 1.331 3.156 -0.189
H -1.660 2.895 1.407
O -2.244 -1.814 2.759
B -1.418 -2.633 2.069
H -1.920 1.179 -0.158
N -0.995 1.990 -2.426
H 1.664 0.852 -2.168
H 0.087 2.698 1.547
C -0.469 2.431 -1.111
C 1.435 0.344 -0.106
C -0.846 2.171 1.372
C 1.040 -2.431 1.530
C 0.289 -1.469 -1.859
H 2.688 -3.477 0.976
H -0.979 1.465 2.186
H -0.556 -2.465 0.051
O -0.559 -0.623 1.028
H -0.951 3.383 -0.887
O -1.479 -3.980 2.202
H -1.362 2.784 -2.931
H -0.248 1.611 -2.996
C 1.824 1.335 -1.202
N 0.957 -2.312 -2.306
C -0.885 1.469 0.015
H 1.323 3.299 -1.936
C -0.097 0.147 -0.054
H -2.124 -4.252 2.858
C 1.046 2.644 -1.109
H -1.885 0.331 -2.157
SMILES: C[C@H]1[C@H](N)CC[C@@H](Cl)[C@]1(O[C@H](B(O)O)C(N)=O)N(O)C#N

39
C10H18BClN4O5
C -0.748 0.738 -1.019
H -0.782 -1.443 4.218
C 2.030 0.118 -1.741
N -1.072 -3.921 0.227
H 0.472 -1.020 -2.700
C 0.953 -0.950 -1.727
H -1.593 1.476 0.858
H 2.527 0.129 -0.770
H -1.126 0.649 -2.041
H 0.984 1.469 -3.060
H 2.193 2.242 -2.045
H -2.468 1.951 -0.594
H -2.690 -1.443 -1.995
C -0.304 -0.831 1.774
C -1.085 -2.874 -0.275
C -0.143 -0.648 -0.692
H 1.367 -2.755 1.299
H -1.365 -0.964 1.569
O -0.963 0.618 3.525
C 0.325 1.831 -1.065
H 0.417 3.770 -1.687
H 1.602 0.880 1.728
C -1.920 1.137 -0.124
O -0.201 -2.169 3.966
N -0.300 3.082 -1.495
B 0.238 -2.049 2.695
O 0.471 -0.786 0.562
C 1.418 1.473 -2.057
H 2.779 -0.153 -2.484
O 1.179 -2.893 2.233
H -2.617 0.313 0.022
Cl 1.697 -2.548 -1.441
N -1.258 -1.629 -0.774
H 0.769 1.915 -0.068
H 1.128 1.907 3.045
N 0.899 1.200 2.369
C -0.170 0.412 2.620
H -0.877 3.469 -0.759
O -1.767 -1.700 -2.098
SMILES: C[C@H]1[C@H](N)CC[C@@H](Cl)[C@]1(O[C@@H](B(O)O)C(N)=O)N(O)C#N